**Computed effects of one substituent (isolated molecules, 298.15 K, machine-learned potential, ±0.5 kcal/mol)**

Bond dissociation enthalpy

substituent      molecule                            product                                     bond dissociation enthalpy (kcal/mol)
chloro           O=[N+]([O-])c1cnc(Cl)nc1            O=[N+]([O-])c1[c]nc(Cl)nc1 + [H]            109.9
phenyl           O=[N+]([O-])c1cnc(-c2ccccc2)nc1     O=[N+]([O-])c1[c]nc(-c2ccccc2)nc1 + [H]     108.2
nitro            O=[N+]([O-])c1cnc([N+](=O)[O-])nc1  O=[N+]([O-])c1[c]nc([N+](=O)[O-])nc1 + [H]  110.8
acetamido        CC(=O)Nc1ncc([N+](=O)[O-])cn1       CC(=O)Nc1n[c]c([N+](=O)[O-])cn1 + [H]       109.2
mercapto         O=[N+]([O-])c1cnc(S)nc1             O=[N+]([O-])c1[c]nc(S)nc1 + [H]             109.3
methyl           Cc1ncc([N+](=O)[O-])cn1             Cc1n[c]c([N+](=O)[O-])cn1 + [H]             108.4
methylsulfonyl   CS(=O)(=O)c1ncc([N+](=O)[O-])cn1    CS(=O)(=O)c1n[c]c([N+](=O)[O-])cn1 + [H]    110.2
amino            Nc1ncc([N+](=O)[O-])cn1             Nc1n[c]c([N+](=O)[O-])cn1 + [H]             108.8
methylthio       CSc1ncc([N+](=O)[O-])cn1            CSc1n[c]c([N+](=O)[O-])cn1 + [H]            108.8
benzyl           O=[N+]([O-])c1cnc(Cc2ccccc2)nc1     O=[N+]([O-])c1[c]nc(Cc2ccccc2)nc1 + [H]     108.6
methoxycarbonyl  COC(=O)c1ncc([N+](=O)[O-])cn1       COC(=O)c1n[c]c([N+](=O)[O-])cn1 + [H]       109.0
dimethylamino    CN(C)c1ncc([N+](=O)[O-])cn1         CN(C)c1n[c]c([N+](=O)[O-])cn1 + [H]         107.8
cyano            N#Cc1ncc([N+](=O)[O-])cn1           N#Cc1n[c]c([N+](=O)[O-])cn1 + [H]           110.4
cyclopropyl      O=[N+]([O-])c1cnc(C2CC2)nc1         O=[N+]([O-])c1[c]nc(C2CC2)nc1 + [H]         108.3
trifluoromethyl  O=[N+]([O-])c1cnc(C(F)(F)F)nc1      O=[N+]([O-])c1[c]nc(C(F)(F)F)nc1 + [H]      110.2
hydroxy          O=[N+]([O-])c1cnc(O)nc1             O=[N+]([O-])c1[c]nc(O)nc1 + [H]             109.4
aminomethyl      NCc1ncc([N+](=O)[O-])cn1            NCc1n[c]c([N+](=O)[O-])cn1 + [H]            108.4
hydroxymethyl    O=[N+]([O-])c1cnc(CO)nc1            O=[N+]([O-])c1[c]nc(CO)nc1 + [H]            109.2
methoxy          COc1ncc([N+](=O)[O-])cn1            COc1n[c]c([N+](=O)[O-])cn1 + [H]            108.8
formyl           O=Cc1ncc([N+](=O)[O-])cn1           O=Cc1n[c]c([N+](=O)[O-])cn1 + [H]           109.2

substituent                molecule                   product                            bond dissociation enthalpy (kcal/mol)
dimethylphosphino          CP(C)C(CO)CO               CP(C)[CH]CO + [CH2]O               83.1
amino                      NC(CO)CO                   N[CH]CO + [CH2]O                   81.9
chloro                     OCC(Cl)CO                  [CH2]O + OC[CH]Cl                  87.3
acetyl                     CC(=O)C(CO)CO              CC(=O)[CH]CO + [CH2]O              82.0
4-(trifluoromethyl)phenyl  OCC(CO)c1ccc(C(F)(F)F)cc1  [CH2]O + OC[CH]c1ccc(C(F)(F)F)cc1  76.0
trifluoromethyl            OCC(CO)C(F)(F)F            [CH2]O + OC[CH]C(F)(F)F            89.3
methoxymethyl              COCC(CO)CO                 COC[CH]CO + [CH2]O                 88.1
propargyl                  C#CCC(CO)CO                C#CC[CH]CO + [CH2]O                88.6
carboxy                    O=C(O)C(CO)CO              O=C(O)[CH]CO + [CH2]O              83.7
methylsulfonyl             CS(=O)(=O)C(CO)CO          CS(=O)(=O)[CH]CO + [CH2]O          88.6
fluoro                     OCC(F)CO                   [CH2]O + OC[CH]F                   89.6
carboxymethyl              O=C(O)CC(CO)CO             O=C(O)C[CH]CO + [CH2]O             87.5
carbamoyl                  NC(=O)C(CO)CO              NC(=O)[CH]CO + [CH2]O              84.0
4-methylphenyl             Cc1ccc(C(CO)CO)cc1         Cc1ccc([CH]CO)cc1 + [CH2]O         76.1
methoxycarbonyl            COC(=O)C(CO)CO             COC(=O)[CH]CO + [CH2]O             84.0
propynyl                   CC#CC(CO)CO                CC#C[CH]CO + [CH2]O                76.9
tert-butyl                 CC(C)(C)C(CO)CO            CC(C)(C)[CH]CO + [CH2]O            84.9
4-cyanophenyl              N#Cc1ccc(C(CO)CO)cc1       N#Cc1ccc([CH]CO)cc1 + [CH2]O       75.8
benzyl                     OCC(CO)Cc1ccccc1           [CH2]O + OC[CH]Cc1ccccc1           87.6
hydroxy                    OCC(O)CO (glycerol)        [CH2]O + O[CH]CO                   85.0

Proton affinity

substituent      molecule                  product                        proton affinity (kcal/mol)
hydroxy          CC(=O)OCC(N)O             CC(=O)OCC([NH3+])O             219.8
allyl            C=CCC(N)COC(C)=O          C=CCC([NH3+])COC(C)=O          229.9
methyl           CC(=O)OCC(C)N             CC(=O)OCC(C)[NH3+]             226.6
4-methoxyphenyl  COc1ccc(C(N)COC(C)=O)cc1  COc1ccc(C([NH3+])COC(C)=O)cc1  230.3
methoxymethyl    COCC(N)COC(C)=O           COCC([NH3+])COC(C)=O           231.1
fluoromethyl     CC(=O)OCC(N)CF            CC(=O)OCC([NH3+])CF            223.1
hydroxymethyl    CC(=O)OCC(N)CO            CC(=O)OCC([NH3+])CO            228.0
H                CC(=O)OCCN                CC(=O)OCC[NH3+]                224.8
4-methylphenyl   CC(=O)OCC(N)c1ccc(C)cc1   CC(=O)OCC([NH3+])c1ccc(C)cc1   229.4
isopropenyl      C=C(C)C(N)COC(C)=O        C=C(C)C([NH3+])COC(C)=O        227.2